## Vibrations of CC(C)(C)CCCCCN, C9H21N, calculated (isolated molecules, harmonic)

Vibrational wavenumbers, cm⁻¹: 25, 52, 85, 98, 120, 158, 199, 234, 248, 268, 279, 280, 335, 336, 369, 410, 447, 470, 534, 737, 760, 774, 831, 888, 908, 941, 950, 953, 958, 968, 1017, 1033, 1058, 1073, 1082, 1117, 1123, 1129, 1222, 1243, 1265, 1285, 1294, 1314, 1326, 1338, 1353, 1355, 1400, 1401, 1401, 1414, 1427, 1428, 1481, 1487, 1487, 1493, 1493, 1497, 1513, 1514, 1516, 1520, 1525, 1658, 2985, 3000, 3008, 3017, 3020, 3023, 3026, 3029, 3038, 3051, 3063, 3066, 3091, 3095, 3096, 3100, 3101, 3107, 3111, 3502, 3589
Zero-point energy: 7.936 eV
Entropy at 298.15 K (vibrations below 60 cm^-1 counted as 60): 474.2 J/(mol K)
Rotational constants (GHz): 3.105, 0.414, 0.406